Calculated acidities of COC(CC(C)=O)C(=O)O (gas phase, 298.15 K, ±0.5 kcal/mol):

ion formed: atom; deprotonation enthalpy (kcal/mol)
COC(CC(C)=O)C(=O)[O-]: O; 333.6
CO[C-](CC(C)=O)C(=O)O: C; 360.1